Computed isomers of C10H16BrNO2 (gas phase, 298.15 K, ±1 kJ/mol):

{"isomer": "CCO[C@]1(Br)CCC[C@@H]2C[C@]21/C=N\\O", "delta_h_relative_to_the_lowest_isomer_listed_kj_per_mol": 135}
{"isomer": "CCO[C@]1(Br)CCC[C@@H]2C[C@]21/C=N/O", "delta_h_relative_to_the_lowest_isomer_listed_kj_per_mol": 123}
{"isomer": "CCO[C@]1(Br)CCC[C@H]2C[C@]21/C=N/O", "delta_h_relative_to_the_lowest_isomer_listed_kj_per_mol": 0}